## Proton affinities, calculated (gas phase, 298.15 K, from a machine-learned potential, ±0.5 kcal/mol)

### COC(=O)COCSC

ion formed	atom	proton affinity (kcal/mol)
COC(=O)COC[SH+]C	S	208.6
COC(=[OH+])COCSC	O	204.0
COC(=O)C[OH+]CSC	O	199.2
C[OH+]C(=O)COCSC	O	186.4

### CC(=S)OC[N+](=O)[O-]

ion formed	atom	proton affinity (kcal/mol)
CC(=[SH+])OC[N+](=O)[O-]	S	189.6